**Electron affinities of radicals (calculated, gas phase, 298.15 K, machine-learned potential, ±2 kJ/mol)**

radical: anion | electron affinity (kJ/mol)
CS(=O)(=O)c1ccc2c([NH])c[nH]c2c1: CS(=O)(=O)c1ccc2c([NH-])c[nH]c2c1 | 149
[CH2]C(=O)c1ccc2c(SC)c[nH]c2c1: [CH2-]C(=O)c1ccc2c(SC)c[nH]c2c1 | 202
CS(=O)(=O)c1ccc2c([O])c[nH]c2c1: CS(=O)(=O)c1ccc2c([O-])c[nH]c2c1 | 203
[CH2]S(=O)(=O)c1ccc2c(N)c[nH]c2c1: [CH2-]S(=O)(=O)c1ccc2c(N)c[nH]c2c1 | 215
[CH2]S(=O)(=O)c1ccc2c(C3CC3)c[nH]c2c1: [CH2-]S(=O)(=O)c1ccc2c(C3CC3)c[nH]c2c1 | 216
[CH2]S(=O)(=O)c1ccc2cc[nH]c2c1: [CH2-]S(=O)(=O)c1ccc2cc[nH]c2c1 | 217
[CH2]S(=O)(=O)c1ccc2c(O)c[nH]c2c1: [CH2-]S(=O)(=O)c1ccc2c(O)c[nH]c2c1 | 225
[CH2]S(=O)(=O)c1ccc2c(CO)c[nH]c2c1: [CH2-]S(=O)(=O)c1ccc2c(CO)c[nH]c2c1 | 225
[CH2]S(=O)(=O)c1ccc2c(S)c[nH]c2c1: [CH2-]S(=O)(=O)c1ccc2c(S)c[nH]c2c1 | 228
CS(=O)(=O)c1ccc2c(C[O])c[nH]c2c1: CS(=O)(=O)c1ccc2c(C[O-])c[nH]c2c1 | 231
CS(=O)(=O)c1ccc2c([S])c[nH]c2c1: CS(=O)(=O)c1ccc2c([S-])c[nH]c2c1 | 231
[CH2]S(=O)(=O)c1ccc2c(Cl)c[nH]c2c1: [CH2-]S(=O)(=O)c1ccc2c(Cl)c[nH]c2c1 | 231
[CH2]S(=O)(=O)c1ccc2c(C=O)c[nH]c2c1: [CH2-]S(=O)(=O)c1ccc2c(C=O)c[nH]c2c1 | 236
CS(=O)(=O)c1ccc2c(c1)[N]C=C2N: CS(=O)(=O)c1ccc2c(N)c[n-]c2c1 | 239
CSC1=C[N]c2cc(-c3ccccc3)ccc21: CSc1c[n-]c2cc(-c3ccccc3)ccc12 | 248
[CH2]S(=O)(=O)c1ccc2c([N+](=O)[O-])c[nH]c2c1: [CH2-]S(=O)(=O)c1ccc2c([N+](=O)[O-])c[nH]c2c1 | 253
CSC1=C[N]c2cc(C(C)=O)ccc21: CSc1c[n-]c2cc(C(C)=O)ccc12 | 272
CS(=O)(=O)c1ccc2c(c1)[N]C=C2C1CC1: CS(=O)(=O)c1ccc2c(C3CC3)c[n-]c2c1 | 281
CSC1=C[N]c2cc(C#N)ccc21: CSc1c[n-]c2cc(C#N)ccc12 | 291
CS(=O)(=O)c1ccc2c(c1)[N]C=C2S: CS(=O)(=O)c1ccc2c(S)c[n-]c2c1 | 302
CS(=O)(=O)c1ccc2c(c1)[N]C=C2: CS(=O)(=O)c1ccc2cc[n-]c2c1 | 302
CS(=O)(=O)c1ccc2c(c1)[N]C=C2Cl: CS(=O)(=O)c1ccc2c(Cl)c[n-]c2c1 | 315
CS(=O)(=O)c1ccc2c(c1)[N]C=C2CO: CS(=O)(=O)c1ccc2c(CO)c[n-]c2c1 | 316
CS(=O)(=O)c1ccc2c(c1)[N]C=C2C=O: CS(=O)(=O)c1ccc2c(C=O)c[n-]c2c1 | 365
CS(=O)(=O)c1ccc2c(c1)[N]C=C2[N+](=O)[O-]: CS(=O)(=O)c1ccc2c([N+](=O)[O-])c[n-]c2c1 | 396